Bond dissociation enthalpies, computed (isolated molecules, 298.15 K, some bonds left out, ±0.02 eV)

**CN(C)C1CCCCC1Cl**

{"bond": "C-N", "radicals_formed": "methyl radical, [CH3] + C[N]C1CCCCC1Cl", "bond_dissociation_enthalpy_ev": 3.259}
{"bond": "C-N", "radicals_formed": "C[N]C + ClC1[CH]CCCC1", "bond_dissociation_enthalpy_ev": 3.254}
{"bond": "C-Cl", "radicals_formed": "CN(C)C1[CH]CCCC1 + chlorine atom, [Cl]", "bond_dissociation_enthalpy_ev": 3.658}
{"bond": "C-H", "radicals_formed": "[CH2]N(C)C1CCCCC1Cl + hydrogen atom, [H]", "bond_dissociation_enthalpy_ev": 3.937}
{"bond": "C-H", "radicals_formed": "CN(C)C1[CH]CCCC1Cl + hydrogen atom, [H]", "bond_dissociation_enthalpy_ev": 4.283}
{"bond": "C-H", "radicals_formed": "CN(C)C1C[CH]CCC1Cl + hydrogen atom, [H]", "bond_dissociation_enthalpy_ev": 4.284}
{"bond": "C-H", "radicals_formed": "CN(C)C1CC[CH]CC1Cl + hydrogen atom, [H]", "bond_dissociation_enthalpy_ev": 4.309}
{"bond": "C-H", "radicals_formed": "CN(C)C1CCC[CH]C1Cl + hydrogen atom, [H]", "bond_dissociation_enthalpy_ev": 4.263}
{"bond": "C-H", "radicals_formed": "CN(C)C1CCCC[C]1Cl + hydrogen atom, [H]", "bond_dissociation_enthalpy_ev": 4.120}

**CN(C)C1CCCCC1N**

{"bond": "C-N", "radicals_formed": "methyl radical, [CH3] + C[N]C1CCCCC1N", "bond_dissociation_enthalpy_ev": 3.320}
{"bond": "C-N", "radicals_formed": "C[N]C + NC1[CH]CCCC1", "bond_dissociation_enthalpy_ev": 3.444}
{"bond": "C-N", "radicals_formed": "CN(C)C1[CH]CCCC1 + amino radical, [NH2]", "bond_dissociation_enthalpy_ev": 3.802}
{"bond": "C-H", "radicals_formed": "[CH2]N(C)C1CCCCC1N + hydrogen atom, [H]", "bond_dissociation_enthalpy_ev": 3.961}
{"bond": "C-H", "radicals_formed": "CN(C)[C]1CCCCC1N + hydrogen atom, [H]", "bond_dissociation_enthalpy_ev": 4.080}
{"bond": "C-H", "radicals_formed": "CN(C)C1[CH]CCCC1N + hydrogen atom, [H]", "bond_dissociation_enthalpy_ev": 4.287}
{"bond": "C-H", "radicals_formed": "CN(C)C1C[CH]CCC1N + hydrogen atom, [H]", "bond_dissociation_enthalpy_ev": 4.295}
{"bond": "C-H", "radicals_formed": "CN(C)C1CC[CH]CC1N + hydrogen atom, [H]", "bond_dissociation_enthalpy_ev": 4.295}
{"bond": "C-H", "radicals_formed": "CN(C)C1CCC[CH]C1N + hydrogen atom, [H]", "bond_dissociation_enthalpy_ev": 4.318}
{"bond": "C-H", "radicals_formed": "CN(C)C1CCCC[C]1N + hydrogen atom, [H]", "bond_dissociation_enthalpy_ev": 3.894}
{"bond": "N-H", "radicals_formed": "CN(C)C1CCCCC1[NH] + hydrogen atom, [H]", "bond_dissociation_enthalpy_ev": 4.384}

**CN(C)C1CCCCC1N(C)C**

{"bond": "C-N", "radicals_formed": "methyl radical, [CH3] + C[N]C1CCCCC1N(C)C", "bond_dissociation_enthalpy_ev": 3.300}
{"bond": "C-N", "radicals_formed": "C[N]C + CN(C)C1[CH]CCCC1", "bond_dissociation_enthalpy_ev": 3.321}
{"bond": "C-H", "radicals_formed": "[CH2]N(C)C1CCCCC1N(C)C + hydrogen atom, [H]", "bond_dissociation_enthalpy_ev": 3.937}
{"bond": "C-H", "radicals_formed": "CN(C)[C]1CCCCC1N(C)C + hydrogen atom, [H]", "bond_dissociation_enthalpy_ev": 4.040}
{"bond": "C-H", "radicals_formed": "CN(C)C1[CH]CCCC1N(C)C + hydrogen atom, [H]", "bond_dissociation_enthalpy_ev": 4.279}
{"bond": "C-H", "radicals_formed": "CN(C)C1C[CH]CCC1N(C)C + hydrogen atom, [H]", "bond_dissociation_enthalpy_ev": 4.288}

**COC(=O)C1CCCCC1C(=O)O**

{"bond": "C-O", "radicals_formed": "methyl radical, [CH3] + [O]C(=O)C1CCCCC1C(=O)O", "bond_dissociation_enthalpy_ev": 3.839}
{"bond": "C-O", "radicals_formed": "methoxy radical, C[O] + O=[C]C1CCCCC1C(=O)O", "bond_dissociation_enthalpy_ev": 4.387}
{"bond": "C-C", "radicals_formed": "CO[C]=O + O=C(O)C1[CH]CCCC1", "bond_dissociation_enthalpy_ev": 4.090}
{"bond": "C-C", "radicals_formed": "COC(=O)C1[CH]CCCC1 + O=[C]O", "bond_dissociation_enthalpy_ev": 4.050}
{"bond": "C-O", "radicals_formed": "COC(=O)C1CCCCC1[C]=O + hydroxyl radical, [OH]", "bond_dissociation_enthalpy_ev": 4.765}
{"bond": "C-H", "radicals_formed": "[CH2]OC(=O)C1CCCCC1C(=O)O + hydrogen atom, [H]", "bond_dissociation_enthalpy_ev": 4.317}
{"bond": "C-H", "radicals_formed": "COC(=O)[C]1CCCCC1C(=O)O + hydrogen atom, [H]", "bond_dissociation_enthalpy_ev": 4.055}
{"bond": "C-H", "radicals_formed": "COC(=O)C1[CH]CCCC1C(=O)O + hydrogen atom, [H]", "bond_dissociation_enthalpy_ev": 4.329}
{"bond": "C-H", "radicals_formed": "COC(=O)C1C[CH]CCC1C(=O)O + hydrogen atom, [H]", "bond_dissociation_enthalpy_ev": 4.310}
{"bond": "C-H", "radicals_formed": "COC(=O)C1CC[CH]CC1C(=O)O + hydrogen atom, [H]", "bond_dissociation_enthalpy_ev": 4.311}
{"bond": "C-H", "radicals_formed": "COC(=O)C1CCC[CH]C1C(=O)O + hydrogen atom, [H]", "bond_dissociation_enthalpy_ev": 4.327}
{"bond": "C-H", "radicals_formed": "COC(=O)C1CCCC[C]1C(=O)O + hydrogen atom, [H]", "bond_dissociation_enthalpy_ev": 4.039}
{"bond": "O-H", "radicals_formed": "COC(=O)C1CCCCC1C([O])=O + hydrogen atom, [H]", "bond_dissociation_enthalpy_ev": 4.773}

**COC(=O)C1CCCCC1C(C)(C)C**

{"bond": "C-O", "radicals_formed": "methyl radical, [CH3] + CC(C)(C)C1CCCCC1C([O])=O", "bond_dissociation_enthalpy_ev": 3.764}
{"bond": "C-O", "radicals_formed": "methoxy radical, C[O] + CC(C)(C)C1CCCCC1[C]=O", "bond_dissociation_enthalpy_ev": 4.326}
{"bond": "C-C", "radicals_formed": "CO[C]=O + CC(C)(C)C1[CH]CCCC1", "bond_dissociation_enthalpy_ev": 3.918}
{"bond": "C-C", "radicals_formed": "COC(=O)C1[CH]CCCC1 + tert-butyl radical, C[C](C)C", "bond_dissociation_enthalpy_ev": 3.551}
{"bond": "C-C", "radicals_formed": "COC(=O)C1CCCCC1[C](C)C + methyl radical, [CH3]", "bond_dissociation_enthalpy_ev": 3.596}
{"bond": "C-H", "radicals_formed": "[CH2]OC(=O)C1CCCCC1C(C)(C)C + hydrogen atom, [H]", "bond_dissociation_enthalpy_ev": 4.309}
{"bond": "C-H", "radicals_formed": "COC(=O)[C]1CCCCC1C(C)(C)C + hydrogen atom, [H]", "bond_dissociation_enthalpy_ev": 3.961}
{"bond": "C-H", "radicals_formed": "COC(=O)C1[CH]CCCC1C(C)(C)C + hydrogen atom, [H]", "bond_dissociation_enthalpy_ev": 4.288}
{"bond": "C-H", "radicals_formed": "COC(=O)C1C[CH]CCC1C(C)(C)C + hydrogen atom, [H]", "bond_dissociation_enthalpy_ev": 4.306}
{"bond": "C-H", "radicals_formed": "COC(=O)C1CC[CH]CC1C(C)(C)C + hydrogen atom, [H]", "bond_dissociation_enthalpy_ev": 4.300}
{"bond": "C-H", "radicals_formed": "COC(=O)C1CCC[CH]C1C(C)(C)C + hydrogen atom, [H]", "bond_dissociation_enthalpy_ev": 4.245}
{"bond": "C-H", "radicals_formed": "COC(=O)C1CCCC[C]1C(C)(C)C + hydrogen atom, [H]", "bond_dissociation_enthalpy_ev": 4.148}
{"bond": "C-H", "radicals_formed": "[CH2]C(C)(C)C1CCCCC1C(=O)OC + hydrogen atom, [H]", "bond_dissociation_enthalpy_ev": 4.345}

**COC(=O)C1CCCCC1C(C)C**

{"bond": "C-O", "radicals_formed": "methyl radical, [CH3] + CC(C)C1CCCCC1C([O])=O", "bond_dissociation_enthalpy_ev": 3.783}
{"bond": "C-O", "radicals_formed": "methoxy radical, C[O] + CC(C)C1CCCCC1[C]=O", "bond_dissociation_enthalpy_ev": 4.344}
{"bond": "C-C", "radicals_formed": "CO[C]=O + CC(C)C1[CH]CCCC1", "bond_dissociation_enthalpy_ev": 4.024}
{"bond": "C-C", "radicals_formed": "COC(=O)C1[CH]CCCC1 + isopropyl radical, C[CH]C", "bond_dissociation_enthalpy_ev": 3.745}
{"bond": "C-C", "radicals_formed": "C[CH]C1CCCCC1C(=O)OC + methyl radical, [CH3]", "bond_dissociation_enthalpy_ev": 3.771}
{"bond": "C-H", "radicals_formed": "[CH2]OC(=O)C1CCCCC1C(C)C + hydrogen atom, [H]", "bond_dissociation_enthalpy_ev": 4.304}
{"bond": "C-H", "radicals_formed": "COC(=O)[C]1CCCCC1C(C)C + hydrogen atom, [H]", "bond_dissociation_enthalpy_ev": 4.082}
{"bond": "C-H", "radicals_formed": "COC(=O)C1[CH]CCCC1C(C)C + hydrogen atom, [H]", "bond_dissociation_enthalpy_ev": 4.333}
{"bond": "C-H", "radicals_formed": "COC(=O)C1C[CH]CCC1C(C)C + hydrogen atom, [H]", "bond_dissociation_enthalpy_ev": 4.295}
{"bond": "C-H", "radicals_formed": "COC(=O)C1CC[CH]CC1C(C)C + hydrogen atom, [H]", "bond_dissociation_enthalpy_ev": 4.303}
{"bond": "C-H", "radicals_formed": "COC(=O)C1CCC[CH]C1C(C)C + hydrogen atom, [H]", "bond_dissociation_enthalpy_ev": 4.276}
{"bond": "C-H", "radicals_formed": "COC(=O)C1CCCC[C]1C(C)C + hydrogen atom, [H]", "bond_dissociation_enthalpy_ev": 4.226}
{"bond": "C-H", "radicals_formed": "COC(=O)C1CCCCC1[C](C)C + hydrogen atom, [H]", "bond_dissociation_enthalpy_ev": 4.159}
{"bond": "C-H", "radicals_formed": "[CH2]C(C)C1CCCCC1C(=O)OC + hydrogen atom, [H]", "bond_dissociation_enthalpy_ev": 4.387}